One bond to hydrogen stretched or pressed: calculated positions (Å) and forces (eV/Å, ±0.009); atoms in the order of the SMILES, hydrogens last

| molecule | bond | relaxed length (Å) | length (Å) | force on H, away from its neighbour (eV/Å) | energy above the relaxed shape (eV) |
| --- | --- | --- | --- | --- | --- |
| C#CCCOCOCB(O)O | C3–H13 | 1.091 | 1.004 | 3.666 | 0.146 |

C#CCCOCOCB(O)O

C1: at (-3.806, -1.945, -1.887); force (0.031, 0.015, 0.045)
C2: at (-3.161, -1.693, -0.900); force (-0.036, -0.080, -0.109)
C3: at (-2.360, -1.408, 0.288); force (1.229, -2.789, -1.578)
C4: at (-0.896, -1.181, -0.037); force (0.068, -0.075, -0.036)
O5: at (-0.793, 0.019, -0.780); force (-0.023, 0.013, 0.001)
C6: at (0.468, 0.208, -1.343); force (0.009, -0.005, 0.022)
O7: at (1.479, 0.379, -0.390); force (-0.011, 0.007, 0.006)
C8: at (1.337, 1.581, 0.375); force (-0.001, -0.002, -0.028)
B9: at (2.535, 1.640, 1.401); force (-0.008, 0.031, 0.025)
O10: at (2.626, 2.700, 2.247); force (-0.011, -0.014, -0.022)
O11: at (3.457, 0.645, 1.443); force (0.014, -0.014, -0.004)
H12: at (-4.378, -2.158, -2.755); force (-0.003, 0.001, 0.002)
H13: at (-2.718, -0.591, 0.749); force (-1.306, 2.982, 1.685)
H14: at (-2.441, -2.239, 0.989); force (0.030, -0.066, -0.027)
H15: at (-0.499, -2.016, -0.621); force (0.013, 0.003, 0.000)
H16: at (-0.319, -1.104, 0.888); force (0.000, 0.005, 0.007)
H17: at (0.765, -0.663, -1.931); force (-0.002, -0.004, -0.005)
H18: at (0.379, 1.095, -1.972); force (-0.002, 0.001, -0.004)
H19: at (1.345, 2.450, -0.293); force (0.003, -0.006, 0.007)
H20: at (0.373, 1.592, 0.890); force (-0.005, 0.000, 0.005)
H21: at (3.390, 2.635, 2.823); force (0.011, -0.004, 0.007)
H22: at (3.248, -0.017, 0.777); force (0.001, 0.001, 0.000)